Relaxed molecules, computed positions (Å). Atoms in no particular order

Positions:
C1 -0.375 1.499 -0.810
C2 0.980 -0.032 2.018
H3 0.096 1.027 -4.134
H4 0.446 2.724 -2.367
H5 -0.927 -1.151 -3.562
H6 2.603 -1.228 1.351
C7 -1.137 -0.684 -1.481
O8 0.943 1.176 2.094
C9 -0.245 -0.845 1.659
C10 -0.192 0.816 -3.114
H11 -0.663 -1.226 2.596
C12 2.235 -0.815 2.292
C13 -1.311 -0.039 0.939
C14 -0.944 0.272 -0.485
C15 -0.765 -0.411 -2.792
C16 0.004 1.768 -2.122
H17 -0.219 2.237 -0.035
F18 -2.479 -0.802 0.959
H19 -1.596 -1.630 -1.231
H20 2.992 -0.169 2.726
H21 0.040 -1.713 1.062
H22 2.025 -1.655 2.953
H23 -1.514 0.880 1.486

Bonds of each atom but hydrogen, with their lengths:
C1: C14 1.391, C16 1.392, H17 1.081
C2: O8 1.211, C9 1.513, C12 1.504
C7: C14 1.394, C15 1.390, H19 1.081
O8: C2 1.211
C9: C2 1.513, H11 1.094, C13 1.518, H21 1.091
C10: H3 1.081, C15 1.392, C16 1.389
C12: C2 1.504, H6 1.092, H20 1.086, H22 1.089
C13: C9 1.518, C14 1.503, F18 1.395, H23 1.089
C14: C1 1.391, C7 1.394, C13 1.503
C15: H5 1.080, C7 1.390, C10 1.392
C16: C1 1.392, H4 1.081, C10 1.389
F18: C13 1.395

Double bond: C2=O8
Aromatic bonds: C1:C14, C1:C16, C7:C14, C7:C15, C10:C15, C10:C16

SMILES: CC(=O)C[C@H](F)c1ccccc1

Atoms in the order of the SMILES: C12, C2, O8, C9, C13, F18, C14, C7, C15, C10, C16, C1

Positions:
C1 -0.021 1.447 0.640
H2 2.211 -1.103 1.464
H3 -2.546 -2.238 -1.451
C4 0.602 2.488 1.449
C5 -0.995 -0.878 -0.886
H6 -0.916 -2.915 -1.505
H7 -0.052 1.780 -0.401
H8 -0.633 -1.447 -3.336
C9 1.753 -0.125 1.447
C10 -1.509 -2.018 -1.702
H11 1.554 4.124 2.696
H12 2.198 0.658 2.043
H13 -1.536 0.056 -0.980
H14 0.605 -1.928 -0.050
H15 -1.061 1.330 0.950
C16 1.113 3.353 2.114
C17 0.090 -0.974 -0.104
C18 0.664 0.101 0.702
O19 -1.522 -1.711 -3.092

Bonds of each atom but hydrogen, with their lengths:
C1: C4 1.458, H7 1.093, H15 1.092, C18 1.512
C4: C1 1.458, C16 1.205
C5: C10 1.493, H13 1.083, C17 1.341
C9: H2 1.080, H12 1.080, C18 1.339
C10: H3 1.089, C5 1.493, H6 1.093, O19 1.424
C16: C4 1.205, H11 1.062
C17: C5 1.341, H14 1.085, C18 1.461
C18: C1 1.512, C9 1.339, C17 1.461
O19: H8 0.959, C10 1.424

Double bonds: C5=C17, C9=C18
Triple bond: C4#C16

SMILES: C#CCC(=C)/C=C/CO

Atoms in the order of the SMILES: C16, C4, C1, C18, C9, C17, C5, C10, O19

Positions:
H1 -1.063 -0.866 -1.431
H2 -1.682 -1.701 1.358
C3 -0.167 -0.264 -1.347
H4 1.634 0.563 2.619
C5 0.618 0.953 2.596
H6 0.595 1.780 1.886
C7 0.255 0.492 -2.514
H8 1.413 0.318 -0.090
O9 -0.976 -1.927 0.736
H10 0.329 1.319 3.575
O11 -1.458 -0.217 2.629
C12 -0.355 -0.096 2.144
C13 0.502 -0.263 -0.189
H14 -1.322 -0.086 -3.788
H15 1.163 1.079 -2.419
C16 0.067 -1.044 1.020
H17 -0.074 1.067 -4.519
C18 -0.415 0.492 -3.671
H19 0.936 -1.599 1.404

Bonds of each atom but hydrogen, with their lengths:
C3: H1 1.083, C7 1.453, C13 1.337
C5: H4 1.089, H6 1.090, H10 1.084, C12 1.500
C7: C3 1.453, H15 1.085, C18 1.337
O9: H2 0.968, C16 1.396
O11: C12 1.211
C12: C5 1.500, O11 1.211, C16 1.530
C13: C3 1.337, H8 1.085, C16 1.504
C16: O9 1.396, C12 1.530, C13 1.504, H19 1.100
C18: C7 1.337, H14 1.082, H17 1.080

Double bonds: C3=C13, C7=C18, O11=C12

SMILES: C=C/C=C/[C@H](O)C(C)=O

Atoms in the order of the SMILES: C18, C7, C3, C13, C16, O9, C12, C5, O11

Positions:
C1 -0.328 -1.548 -0.141
C2 -0.295 0.793 -1.351
C3 0.282 -0.173 -0.286
H4 0.169 -1.545 2.276
H5 -1.031 0.739 1.195
H6 -0.157 -2.145 -1.039
C7 -0.036 0.903 0.780
H8 -1.358 0.602 -1.500
H9 -0.826 2.730 -0.302
C10 -0.072 1.949 -0.355
H11 0.905 2.409 -0.496
H12 1.656 -2.328 1.093
H13 -1.414 -1.463 -0.030
H14 0.670 1.047 1.595
H15 1.364 -0.255 -0.412
P16 0.274 -2.554 1.291
H17 0.199 0.840 -2.319

Bonds of each atom but hydrogen, with their lengths:
C1: C3 1.511, H6 1.092, H13 1.095, P16 1.851
C2: C3 1.549, H8 1.090, C10 1.542, H17 1.088
C3: C1 1.511, C2 1.549, C7 1.548, H15 1.092
C7: C3 1.548, H5 1.090, C10 1.544, H14 1.088
C10: C2 1.542, C7 1.544, H9 1.087, H11 1.089
P16: C1 1.851, H4 1.414, H12 1.414

SMILES: PCC1CCC1

Atoms in the order of the SMILES: P16, C1, C3, C2, C10, C7

Positions:
H1 -2.542 -0.971 1.520
H2 -0.444 -0.942 -2.205
C3 -2.027 -1.509 0.734
O4 -2.163 1.591 2.169
C5 2.472 2.285 -1.294
H6 -0.173 -3.396 -2.081
F7 4.577 1.252 -1.259
H8 1.189 -0.406 1.175
H9 3.564 -0.454 0.386
H10 -2.627 1.016 -0.067
C11 -1.515 -0.800 -0.354
H12 -1.483 1.057 -1.419
C13 -1.642 0.699 -0.402
C14 1.157 2.312 -0.843
C15 -1.871 -2.888 0.807
C16 -1.043 1.709 1.717
C17 -1.204 -3.571 -0.207
O18 -0.020 2.233 2.427
H19 -1.089 -4.645 -0.151
H20 -2.276 -3.432 1.648
C21 -0.691 -2.871 -1.292
H22 -0.403 2.458 3.282
C23 -0.847 -1.489 -1.362
C24 0.701 1.348 0.050
H25 2.851 3.023 -1.982
C26 2.877 0.310 0.055
C27 1.559 0.344 0.492
C28 3.305 1.282 -0.831
H29 0.481 3.086 -1.176
N30 -0.664 1.365 0.460

Bonds of each atom but hydrogen, with their lengths:
C3: H1 1.083, C11 1.396, C15 1.390
O4: C16 1.214
C5: C14 1.390, H25 1.078, C28 1.384
F7: C28 1.342
C11: C3 1.396, C13 1.505, C23 1.392
C13: H10 1.088, C11 1.505, H12 1.090, N30 1.464
C14: C5 1.390, C24 1.391, H29 1.080
C15: C3 1.390, C17 1.393, H20 1.080
C16: O4 1.214, O18 1.351, N30 1.357
C17: C15 1.393, H19 1.082, C21 1.389
O18: C16 1.351, H22 0.964
C21: H6 1.080, C17 1.389, C23 1.393
C23: H2 1.083, C11 1.392, C21 1.393
C24: C14 1.391, C27 1.393, N30 1.425
C26: H9 1.079, C27 1.389, C28 1.383
C27: H8 1.080, C24 1.393, C26 1.389
C28: C5 1.384, F7 1.342, C26 1.383
N30: C13 1.464, C16 1.357, C24 1.425

Double bond: O4=C16
Aromatic bonds: C3:C11, C3:C15, C5:C14, C5:C28, C11:C23, C14:C24, C15:C17, C17:C21, C21:C23, C24:C27, C26:C27, C26:C28

SMILES: O=C(O)N(Cc1ccccc1)c1ccc(F)cc1

Atoms in the order of the SMILES: O4, C16, O18, N30, C13, C11, C23, C21, C17, C15, C3, C24, C27, C26, C28, F7, C5, C14

Positions:
H1 1.228 -2.076 2.133
C2 -0.001 1.689 0.478
O3 -0.510 0.372 0.321
H4 0.449 -2.025 -2.235
P5 0.444 -0.805 -0.209
H6 -1.151 -1.318 -1.904
H7 -1.698 2.549 -0.597
C8 -0.078 -1.146 -1.872
O9 1.860 -0.506 -0.012
H10 -0.296 2.056 1.459
F11 -0.199 3.847 -0.374
H12 -0.385 -1.419 2.521
C13 0.159 -2.177 1.961
H14 0.177 -0.289 -2.492
H15 -0.178 -3.164 2.258
F16 -0.166 2.191 -1.808
C17 -0.609 2.572 -0.581
H18 1.085 1.703 0.388
O19 -0.133 -2.053 0.562

Bonds of each atom but hydrogen, with their lengths:
C2: O3 1.421, H10 1.088, C17 1.507, H18 1.090
O3: C2 1.421, P5 1.605
P5: O3 1.605, C8 1.776, O9 1.461, O19 1.576
C8: H4 1.087, P5 1.776, H6 1.087, H14 1.088
O9: P5 1.461
F11: C17 1.355
C13: H1 1.087, H12 1.088, H15 1.084, O19 1.435
F16: C17 1.359
C17: C2 1.507, H7 1.089, F11 1.355, F16 1.359
O19: P5 1.576, C13 1.435

Double bond: P5=O9

SMILES: CO[P@](C)(=O)OCC(F)F

Atoms in the order of the SMILES: C13, O19, P5, C8, O9, O3, C2, C17, F11, F16

Positions:
N1 3.598 -2.235 1.099
C2 1.179 0.553 1.093
H3 1.171 1.622 1.275
H4 0.891 1.380 -3.759
C5 0.009 -0.085 0.699
H6 3.489 -3.222 1.265
C7 2.399 -1.529 1.011
C8 1.223 -2.172 0.613
C9 -3.407 -0.077 1.694
C10 -2.177 0.425 1.751
C11 -1.534 0.734 -1.790
H12 -1.063 1.751 0.517
C13 -0.414 1.419 -2.028
H14 -3.972 -0.246 2.599
H15 3.267 0.360 1.550
O16 -2.012 0.313 -0.603
H17 4.275 -1.831 1.724
H18 -3.869 -0.324 0.750
F19 -1.008 1.503 -4.307
C20 0.044 -1.458 0.468
C21 -0.040 1.824 -3.408
H22 -2.195 0.445 -2.593
C23 2.363 -0.155 1.252
C24 -1.289 0.680 0.568
H25 -1.722 0.664 2.705
H26 -0.861 -1.970 0.166
H27 0.290 1.688 -1.258
H28 1.238 -3.236 0.418
F29 0.124 3.179 -3.470

Bonds of each atom but hydrogen, with their lengths:
N1: H6 1.007, C7 1.394, H17 1.006
C2: H3 1.084, C5 1.390, C23 1.389
C5: C2 1.390, C20 1.393, C24 1.512
C7: N1 1.394, C8 1.398, C23 1.395
C8: C7 1.398, C20 1.386, H28 1.082
C9: C10 1.330, H14 1.080, H18 1.080
C10: C9 1.330, C24 1.501, H25 1.084
C11: C13 1.334, O16 1.347, H22 1.079
C13: C11 1.334, C21 1.486, H27 1.077
O16: C11 1.347, C24 1.424
F19: C21 1.360
C20: C5 1.393, C8 1.386, H26 1.083
C21: H4 1.090, C13 1.486, F19 1.360, F29 1.366
C23: C2 1.389, C7 1.395, H15 1.082
C24: C5 1.512, C10 1.501, H12 1.096, O16 1.424
F29: C21 1.366

Double bonds: C9=C10, C11=C13
Aromatic bonds: C2:C5, C2:C23, C5:C20, C7:C8, C7:C23, C8:C20

SMILES: C=C[C@H](O/C=C/C(F)F)c1ccc(N)cc1

Atoms in the order of the SMILES: C9, C10, C24, O16, C11, C13, C21, F19, F29, C5, C2, C23, C7, N1, C8, C20

Positions:
O1 2.438 0.598 -1.022
H2 0.051 -1.101 -2.182
H3 -2.264 -3.320 1.255
H4 2.373 -1.937 0.682
H5 -0.387 4.354 -0.490
C6 0.889 -2.920 1.885
C7 0.472 2.442 -0.288
C8 0.424 -1.913 -0.240
H9 -1.647 -2.095 -0.804
H10 -0.307 3.765 1.151
C11 0.182 1.179 -0.693
H12 1.734 -1.601 -1.914
N13 -0.377 -3.309 2.067
C14 1.245 0.272 -1.056
C15 1.334 -2.229 0.766
C16 -0.542 3.468 0.127
H17 -4.088 2.353 -0.088
C18 -1.928 3.027 0.040
O19 1.709 2.910 -0.210
C20 -1.241 -3.000 1.099
C21 -0.894 -2.311 -0.057
C22 0.862 -1.139 -1.455
H23 1.582 -3.175 2.677
H24 -0.845 0.855 -0.726
C25 -3.074 2.664 -0.031
H26 2.299 2.166 -0.494

Bonds of each atom but hydrogen, with their lengths:
O1: C14 1.237
C6: N13 1.337, C15 1.388, H23 1.083
C7: C11 1.358, C16 1.501, O19 1.325
C8: C15 1.393, C21 1.389, C22 1.506
C11: C7 1.358, C14 1.444, H24 1.077
N13: C6 1.337, C20 1.334
C14: O1 1.237, C11 1.444, C22 1.516
C15: H4 1.083, C6 1.388, C8 1.393
C16: H5 1.091, C7 1.501, H10 1.092, C18 1.457
C18: C16 1.457, C25 1.204
O19: C7 1.325, H26 0.991
C20: H3 1.083, N13 1.334, C21 1.390
C21: C8 1.389, H9 1.082, C20 1.390
C22: H2 1.090, C8 1.506, H12 1.088, C14 1.516
C25: H17 1.062, C18 1.204

Double bonds: O1=C14, C7=C11
Triple bond: C18#C25
Aromatic bonds: C6:N13, C6:C15, C8:C15, C8:C21, N13:C20, C20:C21

SMILES: C#CC/C(O)=C/C(=O)Cc1ccncc1

Atoms in the order of the SMILES: C25, C18, C16, C7, O19, C11, C14, O1, C22, C8, C15, C6, N13, C20, C21